Enthalpies of isomers (calculated, gas phase, 298.15 K):

C4H5BrF2O (±0.8 kJ/mol)

| isomer | enthalpy above the lowest of these (kJ/mol) |
| --- | --- |
| O/C(=C\C(F)F)CBr | 0 |
| O/C(=C/C(F)F)CBr | 9 |

C9H11NO (±2 kJ/mol)

| isomer | enthalpy above the lowest of these (kJ/mol) |
| --- | --- |
| Cc1cccc(CC(N)=O)c1 | 0 |
| CCC(=O)Nc1ccccc1 | 26 |
| CNc1cccc(C(C)=O)c1 | 80 |
| Nc1cccc(CCC=O)c1 | 86 |
| CC(=O)CNc1ccccc1 | 87 |
| NCCc1cccc(C=O)c1 | 95 |
| CCNc1cccc(C=O)c1 | 97 |
| Cc1cccc(NCC=O)c1 | 109 |
| N/C=C\c1cccc(CO)c1 | 129 |
| C=CCNc1cccc(O)c1 | 151 |
| Nc1cccc(C[C@@H]2CO2)c1 | 179 |
| NCc1cccc([C@@H]2CO2)c1 | 202 |